## Conformers, computed (gas phase, atoms numbered as in the SMILES, hydrogens last, ±0.4 kJ/mol)

### C=C[C@H]1NCC[C@H]2CCCNCC[C@@H]2[C@H]1NC(C)=O

conformer: shape, energy above the lowest (kJ/mol)
1: C1-C2-C3-N4 114°; C14-C15-N16-C17 -74°; C15-N16-C17-C18 -180°, 0.00
2: C1-C2-C3-N4 -10°; C14-C15-N16-C17 -82°; C15-N16-C17-C18 -173°, 0.36
3: C1-C2-C3-N4 117°; C14-C15-N16-C17 -86°; C15-N16-C17-C18 -1°, 11.91
4: C1-C2-C3-N4 116°; C14-C15-N16-C17 -75°; C15-N16-C17-C18 -178°, 12.37
5: C1-C2-C3-N4 114°; C14-C15-N16-C17 -107°; C15-N16-C17-C18 180°, 18.81

### C=C[C@H]1NCC[C@@H]2CCCNCC[C@H]2[C@H]1NC(C)=O

1: C1-C2-C3-N4 130°; C14-C15-N16-C17 -158°; C15-N16-C17-C18 -172°, 0.00
2: C1-C2-C3-N4 -7°; C14-C15-N16-C17 -116°; C15-N16-C17-C18 -167°, 0.69
3: C1-C2-C3-N4 10°; C14-C15-N16-C17 -148°; C15-N16-C17-C18 177°, 7.11
4: C1-C2-C3-N4 13°; C14-C15-N16-C17 -80°; C15-N16-C17-C18 178°, 9.31
5: C1-C2-C3-N4 128°; C14-C15-N16-C17 -160°; C15-N16-C17-C18 -173°, 9.77

### C=C[C@H]1NCCC[C@@H]1[Si](C)(C)CC#N

1: C1-C2-C3-N4 114°; C7-C8-Si9-C10 42°; C8-Si9-C12-C13 -175°; C2 on C3 equatorial; Si9 on C8 equatorial, 0.00
2: C1-C2-C3-N4 113°; C7-C8-Si9-C10 -77°; C8-Si9-C12-C13 56°; C2 on C3 equatorial; Si9 on C8 equatorial, 0.15
3: C1-C2-C3-N4 -21°; C7-C8-Si9-C10 39°; C8-Si9-C12-C13 -177°; C2 on C3 equatorial; Si9 on C8 equatorial, 4.99
4: C1-C2-C3-N4 -23°; C7-C8-Si9-C10 44°; C8-Si9-C12-C13 101°; C2 on C3 equatorial; Si9 on C8 equatorial, 6.69
5: C1-C2-C3-N4 107°; C7-C8-Si9-C10 153°; C8-Si9-C12-C13 57°; C2 on C3 equatorial; Si9 on C8 equatorial, 8.12

### C=C[C@H]1NCCCN1C(C)C

1: C1-C2-C3-N4 111°; C7-N8-C9-C10 -58°; C2 on C3 equatorial; C9 on N8 equatorial, 0.00
2: C1-C2-C3-N4 111°; C7-N8-C9-C10 70°; C2 on C3 equatorial; C9 on N8 equatorial, 2.88
3: C1-C2-C3-N4 -94°; C7-N8-C9-C10 -51°; C2 on C3 equatorial; C9 on N8 equatorial, 4.75
4: C1-C2-C3-N4 23°; C7-N8-C9-C10 170°; C2 on C3 axial; C9 on N8 equatorial, 7.43
5: C1-C2-C3-N4 107°; C7-N8-C9-C10 152°; C2 on C3 equatorial; C9 on N8 equatorial, 9.04

### C=C[C@H]1NCN[C@H]1OC(=O)c1nc(C(=O)Oc2cnsn2)cs1

1: C1-C2-C3-N4 5°; N6-C7-O8-C9 -152°; C7-O8-C9-O10 5°; O8-C9-C11-N12 5°; N12-C13-C14-O15 -177°, 0.00
2: C1-C2-C3-N4 8°; N6-C7-O8-C9 -151°; C7-O8-C9-O10 2°; O8-C9-C11-N12 2°; N12-C13-C14-O15 -179°, 0.40
3: C1-C2-C3-N4 8°; N6-C7-O8-C9 -151°; C7-O8-C9-O10 1°; O8-C9-C11-N12 177°; N12-C13-C14-O15 -2°, 3.29
4: C1-C2-C3-N4 8°; N6-C7-O8-C9 -153°; C7-O8-C9-O10 1°; O8-C9-C11-N12 179°; N12-C13-C14-O15 177°, 4.99
5: C1-C2-C3-N4 -140°; N6-C7-O8-C9 -74°; C7-O8-C9-O10 -6°; O8-C9-C11-N12 1°; N12-C13-C14-O15 -178°, 6.10

### C=C[C@H]1NCN[C@@H]1OC(=O)c1nc(C(=O)Oc2cnsn2)cs1

1: C1-C2-C3-N4 9°; N6-C7-O8-C9 166°; C7-O8-C9-O10 0°; O8-C9-C11-N12 -3°; N12-C13-C14-O15 176°, 0.00
2: C1-C2-C3-N4 10°; N6-C7-O8-C9 172°; C7-O8-C9-O10 3°; O8-C9-C11-N12 2°; N12-C13-C14-O15 -2°, 1.72
3: C1-C2-C3-N4 10°; N6-C7-O8-C9 75°; C7-O8-C9-O10 3°; O8-C9-C11-N12 2°; N12-C13-C14-O15 3°, 3.51
4: C1-C2-C3-N4 137°; N6-C7-O8-C9 167°; C7-O8-C9-O10 3°; O8-C9-C11-N12 0°; N12-C13-C14-O15 2°, 5.64
5: C1-C2-C3-N4 122°; N6-C7-O8-C9 170°; C7-O8-C9-O10 0°; O8-C9-C11-N12 177°; N12-C13-C14-O15 0°, 9.59